**Enthalpies of homolysis of O=C(CCc1ccccc1)CC(F)(F)F, calculated (isolated molecules, 298.15 K, ±3 kJ/mol)**

{"bond": "C-C", "radicals_formed": "O=[C]CC(F)(F)F + [CH2]Cc1ccccc1", "enthalpy_of_homolysis_kj_per_mol": 358.6}
{"bond": "C-C", "radicals_formed": "[CH2]C(=O)CC(F)(F)F + [CH2]c1ccccc1", "enthalpy_of_homolysis_kj_per_mol": 301.5}
{"bond": "C-C", "radicals_formed": "[CH2]CC(=O)CC(F)(F)F + [c]1ccccc1", "enthalpy_of_homolysis_kj_per_mol": 432.0}
{"bond": "C-C", "radicals_formed": "O=[C]CCc1ccccc1 + [CH2]C(F)(F)F", "enthalpy_of_homolysis_kj_per_mol": 350.1}
{"bond": "C-C", "radicals_formed": "[CH2]C(=O)CCc1ccccc1 + F[C](F)F", "enthalpy_of_homolysis_kj_per_mol": 386.2}
{"bond": "C-F", "radicals_formed": "O=C(CCc1ccccc1)C[C](F)F + [F]", "enthalpy_of_homolysis_kj_per_mol": 529.7}
{"bond": "C-H", "radicals_formed": "O=C([CH]Cc1ccccc1)CC(F)(F)F + [H]", "enthalpy_of_homolysis_kj_per_mol": 381.5}
{"bond": "C-H", "radicals_formed": "O=C(C[CH]c1ccccc1)CC(F)(F)F + [H]", "enthalpy_of_homolysis_kj_per_mol": 368.5}
{"bond": "C-H", "radicals_formed": "O=C(CCc1[c]cccc1)CC(F)(F)F + [H]", "enthalpy_of_homolysis_kj_per_mol": 469.8}
{"bond": "C-H", "radicals_formed": "O=C(CCc1c[c]ccc1)CC(F)(F)F + [H]", "enthalpy_of_homolysis_kj_per_mol": 471.2}
{"bond": "C-H", "radicals_formed": "O=C(CCc1cc[c]cc1)CC(F)(F)F + [H]", "enthalpy_of_homolysis_kj_per_mol": 472.6}
{"bond": "C-H", "radicals_formed": "O=C([CH]C(F)(F)F)CCc1ccccc1 + [H]", "enthalpy_of_homolysis_kj_per_mol": 410.4}